## Enthalpies of homolysis, computed (isolated molecules, 298.15 K, some bonds left out, ±2 kJ/mol)

### CC(=O)N1CCOC(S)C1

bond: radicals formed, enthalpy of homolysis (kJ/mol)
- C-C: methyl radical ([CH3]) + O=[C]N1CCOC(S)C1, 364
- C-N: acetyl radical (C[C]=O) + SC1C[N]CCO1, 381
- C-S: CC(=O)N1C[CH]OCC1 + sulfanyl radical ([SH]), 310
- C-H: [CH2]C(=O)N1CCOC(S)C1 + hydrogen atom ([H]), 418
- C-H: CC(=O)N1[CH]COC(S)C1 + hydrogen atom ([H]), 394
- C-H: CC(=O)N1C[CH]OC(S)C1 + hydrogen atom ([H]), 408
- C-H: CC(=O)N1CCO[C](S)C1 + hydrogen atom ([H]), 394
- S-H: CC(=O)N1CCOC([S])C1 + hydrogen atom ([H]), 368
- C-H: CC(=O)N1[CH]C(S)OCC1 + hydrogen atom ([H]), 385

### CC(=O)NC1CN(C(=O)O)CCO1

- C-C: methyl radical ([CH3]) + O=[C]NC1CN(C(=O)O)CCO1, 372
- C-N: acetyl radical (C[C]=O) + [NH]C1CN(C(=O)O)CCO1, 398
- C-N: CC([NH])=O + O=C(O)N1C[CH]OCC1, 405
- C-N: CC(=O)NC1C[N]CCO1 + O=[C]O, 404
- C-O: CC(=O)NC1CN([C]=O)CCO1 + hydroxyl radical ([OH]), 453
- C-H: [CH2]C(=O)NC1CN(C(=O)O)CCO1 + hydrogen atom ([H]), 412
- N-H: CC(=O)[N]C1CN(C(=O)O)CCO1 + hydrogen atom ([H]), 447
- C-H: CC(=O)N[C]1CN(C(=O)O)CCO1 + hydrogen atom ([H]), 396
- C-H: CC(=O)NC1[CH]N(C(=O)O)CCO1 + hydrogen atom ([H]), 398
- O-H: CC(=O)NC1CN(C([O])=O)CCO1 + hydrogen atom ([H]), 456
- C-H: CC(=O)NC1CN(C(=O)O)[CH]CO1 + hydrogen atom ([H]), 395
- C-H: CC(=O)NC1CN(C(=O)O)C[CH]O1 + hydrogen atom ([H]), 412

### CC(=O)NC1CN(C(C)=O)CCO1

- C-C: methyl radical ([CH3]) + CC(=O)N1CCOC(N[C]=O)C1, 375
- C-N: acetyl radical (C[C]=O) + CC(=O)N1CCOC([NH])C1, 402
- C-N: CC([NH])=O + CC(=O)N1C[CH]OCC1, 411
- C-N: CC(=O)NC1C[N]CCO1 + acetyl radical (C[C]=O), 383
- C-C: CC(=O)NC1CN([C]=O)CCO1 + methyl radical ([CH3]), 367
- C-H: [CH2]C(=O)NC1CN(C(C)=O)CCO1 + hydrogen atom ([H]), 412
- N-H: CC(=O)[N]C1CN(C(C)=O)CCO1 + hydrogen atom ([H]), 457
- C-H: CC(=O)N[C]1CN(C(C)=O)CCO1 + hydrogen atom ([H]), 394
- C-H: CC(=O)NC1[CH]N(C(C)=O)CCO1 + hydrogen atom ([H]), 396
- C-H: [CH2]C(=O)N1CCOC(NC(C)=O)C1 + hydrogen atom ([H]), 415
- C-H: CC(=O)NC1CN(C(C)=O)[CH]CO1 + hydrogen atom ([H]), 394
- C-H: CC(=O)NC1CN(C(C)=O)C[CH]O1 + hydrogen atom ([H]), 407

### CC(=O)NC1CN(C(C)C)CCO1

- C-C: methyl radical ([CH3]) + CC(C)N1CCOC(N[C]=O)C1, 367
- C-N: acetyl radical (C[C]=O) + CC(C)N1CCOC([NH])C1, 399
- C-N: CC([NH])=O + CC(C)N1C[CH]OCC1, 407
- C-N: CC(=O)NC1C[N]CCO1 + isopropyl radical (C[CH]C), 331
- C-C: C[CH]N1CCOC(NC(C)=O)C1 + methyl radical ([CH3]), 342
- C-H: [CH2]C(=O)NC1CN(C(C)C)CCO1 + hydrogen atom ([H]), 413
- N-H: CC(=O)[N]C1CN(C(C)C)CCO1 + hydrogen atom ([H]), 461
- C-H: CC(=O)N[C]1CN(C(C)C)CCO1 + hydrogen atom ([H]), 397
- C-H: CC(=O)NC1[CH]N(C(C)C)CCO1 + hydrogen atom ([H]), 383
- C-H: C[C](C)N1CCOC(NC(C)=O)C1 + hydrogen atom ([H]), 387
- C-H: [CH2]C(C)N1CCOC(NC(C)=O)C1 + hydrogen atom ([H]), 423
- C-H: CC(=O)NC1CN(C(C)C)[CH]CO1 + hydrogen atom ([H]), 391
- C-H: CC(=O)NC1CN(C(C)C)C[CH]O1 + hydrogen atom ([H]), 402

### CC(=O)NC1CN(C(N)=O)CCO1

- C-C: methyl radical ([CH3]) + NC(=O)N1CCOC(N[C]=O)C1, 376
- C-N: acetyl radical (C[C]=O) + [NH]C1CN(C(N)=O)CCO1, 404
- C-N: CC([NH])=O + NC(=O)N1C[CH]OCC1, 410
- C-N: CC(=O)NC1C[N]CCO1 + N[C]=O, 378
- C-N: CC(=O)NC1CN([C]=O)CCO1 + amino radical ([NH2]), 405
- C-H: [CH2]C(=O)NC1CN(C(N)=O)CCO1 + hydrogen atom ([H]), 412
- N-H: CC(=O)[N]C1CN(C(N)=O)CCO1 + hydrogen atom ([H]), 454
- C-H: CC(=O)N[C]1CN(C(N)=O)CCO1 + hydrogen atom ([H]), 390
- C-H: CC(=O)NC1[CH]N(C(N)=O)CCO1 + hydrogen atom ([H]), 394
- N-H: CC(=O)NC1CN(C([NH])=O)CCO1 + hydrogen atom ([H]), 456
- C-H: CC(=O)NC1CN(C(N)=O)[CH]CO1 + hydrogen atom ([H]), 394
- C-H: CC(=O)NC1CN(C(N)=O)C[CH]O1 + hydrogen atom ([H]), 411

### CC(=O)NC1CN(C)CCO1

- C-C: methyl radical ([CH3]) + CN1CCOC(N[C]=O)C1, 367
- C-N: acetyl radical (C[C]=O) + CN1CCOC([NH])C1, 397
- C-N: CC([NH])=O + CN1C[CH]OCC1, 405
- C-N: CC(=O)NC1C[N]CCO1 + methyl radical ([CH3]), 337
- C-H: [CH2]C(=O)NC1CN(C)CCO1 + hydrogen atom ([H]), 412
- N-H: CC(=O)[N]C1CN(C)CCO1 + hydrogen atom ([H]), 453
- C-H: CC(=O)N[C]1CN(C)CCO1 + hydrogen atom ([H]), 396
- C-H: CC(=O)NC1[CH]N(C)CCO1 + hydrogen atom ([H]), 386
- C-H: CC(=O)NC1CN(C)[CH]CO1 + hydrogen atom ([H]), 389
- C-H: CC(=O)NC1CN(C)C[CH]O1 + hydrogen atom ([H]), 409

### CC(=O)NC1CN(CO)CCO1

- C-C: methyl radical ([CH3]) + O=[C]NC1CN(CO)CCO1, 368
- C-N: acetyl radical (C[C]=O) + [NH]C1CN(CO)CCO1, 398
- C-N: CC([NH])=O + OCN1C[CH]OCC1, 405
- C-N: CC(=O)NC1C[N]CCO1 + [CH2]O, 345
- C-H: [CH2]C(=O)NC1CN(CO)CCO1 + hydrogen atom ([H]), 412
- N-H: CC(=O)[N]C1CN(CO)CCO1 + hydrogen atom ([H]), 461
- C-H: CC(=O)N[C]1CN(CO)CCO1 + hydrogen atom ([H]), 395
- C-H: CC(=O)NC1[CH]N(CO)CCO1 + hydrogen atom ([H]), 397
- C-H: CC(=O)NC1CN([CH]O)CCO1 + hydrogen atom ([H]), 399
- O-H: CC(=O)NC1CN(C[O])CCO1 + hydrogen atom ([H]), 441
- C-H: CC(=O)NC1CN(CO)[CH]CO1 + hydrogen atom ([H]), 392
- C-H: CC(=O)NC1CN(CO)C[CH]O1 + hydrogen atom ([H]), 403

### CC(=O)NC1CN(Cc2ccccc2)CCO1

- C-C: methyl radical ([CH3]) + O=[C]NC1CN(Cc2ccccc2)CCO1, 368
- C-N: acetyl radical (C[C]=O) + [NH]C1CN(Cc2ccccc2)CCO1, 400
- C-N: CC([NH])=O + [CH]1CN(Cc2ccccc2)CCO1, 408
- C-N: CC(=O)NC1C[N]CCO1 + benzyl radical ([CH2]c1ccccc1), 295
- C-H: [CH2]C(=O)NC1CN(Cc2ccccc2)CCO1 + hydrogen atom ([H]), 413
- N-H: CC(=O)[N]C1CN(Cc2ccccc2)CCO1 + hydrogen atom ([H]), 454
- C-H: CC(=O)N[C]1CN(Cc2ccccc2)CCO1 + hydrogen atom ([H]), 398
- C-H: CC(=O)NC1[CH]N(Cc2ccccc2)CCO1 + hydrogen atom ([H]), 395
- C-H: CC(=O)NC1CN([CH]c2ccccc2)CCO1 + hydrogen atom ([H]), 358
- C-H: CC(=O)NC1CN(Cc2[c]cccc2)CCO1 + hydrogen atom ([H]), 472
- C-H: CC(=O)NC1CN(Cc2c[c]ccc2)CCO1 + hydrogen atom ([H]), 471
- C-H: CC(=O)NC1CN(Cc2cc[c]cc2)CCO1 + hydrogen atom ([H]), 473
- C-H: CC(=O)NC1CN(Cc2ccccc2)[CH]CO1 + hydrogen atom ([H]), 393
- C-H: CC(=O)NC1CN(Cc2ccccc2)C[CH]O1 + hydrogen atom ([H]), 402